**Interaction energies of methyl formate, COC=O and phenol, Oc1ccccc1, O···H (calculated, isolated molecules, molecules kept rigid in the shapes that they have in contact, zero with the same shapes far apart, ±0.1 kcal/mol)**

distance (Å)	energy (kcal/mol)
1.48	-2.4
1.68	-6.7
1.88	-7.6
2.08	-7.1
2.28	-6.1
2.58	-4.7
2.88	-3.5
3.38	-2.1
3.88	-1.4
4.88	-0.6
5.88	-0.3
7.88	-0.1